Acidities (computed, isolated molecules, 298.15 K, from a machine-learned potential, ±1.8 kJ/mol):

**C#Cc1nc(Br)co1**

{"ion_formed": "[C-]#Cc1nc(Br)co1", "atom": "C", "deprotonation_enthalpy_kj_per_mol": 1494}

**ethylene glycol (OCCO)**

{"ion_formed": "[O-]CCO", "atom": "O", "deprotonation_enthalpy_kj_per_mol": 1530}